Geometry, calculated (gas phase, Å, at the energy minimum)

CS(=O)(=O)[C@@H]1N[C@@H]2CCOC[C@H]2N1, C7H14N2O3S

27
CS(=O)(=O)[C@@H]1N[C@@H]2CCOC[C@H]2N1
C 1.611 -1.873 1.598
S 2.059 -0.249 2.129
O 1.754 -0.134 3.526
O 3.390 0.028 1.654
C 0.946 0.892 1.250
N -0.425 0.408 1.326
C -0.977 0.587 -0.016
C -2.144 -0.265 -0.453
C -2.342 0.022 -1.944
O -1.167 -0.199 -2.712
C -0.072 0.609 -2.303
C 0.232 0.260 -0.862
N 1.251 1.028 -0.164
H 1.826 -1.981 0.538
H 0.561 -2.036 1.816
H 2.242 -2.540 2.179
H 1.128 1.824 1.797
H -0.945 0.887 2.047
H -1.226 1.642 -0.201
H -1.924 -1.321 -0.293
H -3.060 -0.018 0.087
H -3.098 -0.632 -2.371
H -2.670 1.060 -2.074
H -0.311 1.675 -2.394
H 0.751 0.373 -2.974
H 0.400 -0.824 -0.821
H 2.210 0.777 -0.365

Rotational constants (GHz): 1.727, 0.418, 0.390

CS(=O)(=O)[C@H]1N[C@H]2CCOC[C@H]2N1, C7H14N2O3S

27
CS(=O)(=O)[C@H]1N[C@H]2CCOC[C@H]2N1
C -2.324 1.635 0.223
S -2.792 0.079 -0.458
O -3.036 0.240 -1.865
O -3.797 -0.511 0.379
C -1.318 -0.947 -0.320
N -0.231 -0.384 -1.087
C 0.962 -1.033 -0.540
C 2.265 -0.387 -0.983
C 2.518 0.931 -0.275
O 2.435 0.764 1.130
C 1.106 0.457 1.497
C 0.666 -0.900 0.957
N -0.803 -1.006 1.035
H -1.497 2.033 -0.357
H -2.058 1.492 1.265
H -3.205 2.264 0.128
H -1.683 -1.919 -0.686
H -0.363 -0.533 -2.078
H 0.980 -2.101 -0.798
H 2.261 -0.243 -2.066
H 3.083 -1.069 -0.748
H 1.795 1.688 -0.597
H 3.521 1.296 -0.486
H 0.427 1.225 1.113
H 1.058 0.464 2.584
H 1.147 -1.695 1.525
H -1.117 -1.837 1.510

Rotational constants (GHz): 1.558, 0.448, 0.433

CS(=O)(=O)[C@@H]1N[C@@H]2CN[C@@H](C(F)F)N[C@]2(Cl)[C@@H]1Oc1nn[nH]n1, C9H14ClF2N7O3S

37
CS(=O)(=O)[C@@H]1N[C@@H]2CN[C@@H](C(F)F)N[C@]2(Cl)[C@@H]1Oc1nn[nH]n1
C 0.992 -0.405 -3.493
S -0.263 -0.508 -2.257
O -0.064 -1.730 -1.524
O -1.525 -0.237 -2.875
C 0.165 0.869 -1.177
N 1.512 0.686 -0.631
C 1.440 1.012 0.799
C 2.521 0.287 1.566
N 2.335 -1.145 1.336
C 1.053 -1.664 1.788
C 0.999 -1.944 3.288
F 1.299 -0.852 4.030
F 1.952 -2.880 3.574
N -0.071 -0.860 1.369
C 0.038 0.544 1.219
Cl -0.483 1.435 2.718
C -0.794 1.037 0.038
O -2.014 0.321 -0.035
C -2.983 0.934 -0.715
N -2.852 2.127 -1.325
N -4.018 2.363 -1.884
N -4.765 1.327 -1.586
N -4.180 0.391 -0.850
H 1.971 -0.475 -3.028
H 0.875 0.530 -4.033
H 0.816 -1.252 -4.152
H 0.102 1.751 -1.817
H 1.750 -0.305 -0.658
H 1.520 2.089 0.947
H 2.473 0.585 2.615
H 3.494 0.568 1.166
H 3.086 -1.683 1.747
H 0.915 -2.644 1.327
H 0.029 -2.324 3.603
H -0.609 -1.294 0.637
H -1.000 2.097 0.170
H -5.716 1.249 -1.901

Rotational constants (GHz): 0.382, 0.169, 0.142

CS(=O)(=O)[C@@H]1N[C@@H]2CN[C@@H](C(F)F)N[C@]2(Cl)[C@H]1Oc1nn[nH]n1, C9H14ClF2N7O3S

37
CS(=O)(=O)[C@@H]1N[C@@H]2CN[C@@H](C(F)F)N[C@]2(Cl)[C@H]1Oc1nn[nH]n1
C 2.380 0.746 2.818
S 2.030 0.447 1.116
O 2.854 -0.636 0.661
O 2.073 1.714 0.443
C 0.305 -0.175 1.176
N 0.194 -1.524 0.625
C -0.799 -1.486 -0.449
C -0.477 -2.456 -1.565
N 0.818 -2.094 -2.125
C 0.875 -0.749 -2.655
C 0.124 -0.585 -3.976
F 0.686 -1.430 -4.886
F 0.314 0.681 -4.430
N 0.445 0.185 -1.639
C -0.754 -0.032 -0.933
Cl -2.276 0.400 -1.845
C -0.643 0.739 0.379
O -1.930 0.778 0.996
C -2.006 1.542 2.077
N -0.955 2.138 2.682
N -1.462 2.786 3.710
N -2.750 2.549 3.673
N -3.164 1.777 2.677
H 3.388 1.152 2.847
H 2.329 -0.195 3.360
H 1.659 1.470 3.192
H 0.038 -0.147 2.232
H 1.094 -1.786 0.227
H -1.796 -1.686 -0.055
H -0.407 -3.464 -1.160
H -1.305 -2.438 -2.284
H 1.126 -2.755 -2.823
H 1.917 -0.516 -2.883
H -0.944 -0.780 -3.938
H 0.654 1.148 -1.849
H -0.254 1.747 0.251
H -3.381 2.936 4.353

Rotational constants (GHz): 0.367, 0.169, 0.137

CS(=O)(=O)[C@@H]1NC[C@@H](F)[C@@H]1F, C5H9F2NO2S

20
CS(=O)(=O)[C@@H]1NC[C@@H](F)[C@@H]1F
C -1.677 2.109 0.435
S -0.036 1.466 0.394
O 0.693 2.026 1.499
O 0.486 1.601 -0.938
C -0.174 -0.307 0.784
N 1.131 -0.869 0.994
C 1.738 -1.140 -0.323
C 0.544 -1.386 -1.246
F 0.537 -2.688 -1.721
C -0.681 -1.155 -0.373
F -1.728 -0.569 -1.055
H -2.258 1.649 -0.357
H -1.570 3.179 0.270
H -2.107 1.923 1.415
H -0.794 -0.367 1.679
H 1.703 -0.300 1.604
H 2.333 -0.305 -0.691
H 2.355 -2.034 -0.276
H 0.531 -0.719 -2.104
H -1.026 -2.115 0.010

Rotational constants (GHz): 1.728, 0.788, 0.660

CS(=O)(=O)[C@@H]1NC[C@H](F)[C@H]1F, C5H9F2NO2S

20
CS(=O)(=O)[C@@H]1NC[C@H](F)[C@H]1F
C -0.301 -2.175 -0.714
S -1.138 -0.783 -1.397
O -2.527 -0.850 -1.041
O -0.749 -0.656 -2.771
C -0.446 0.650 -0.555
N 1.000 0.653 -0.660
C 1.555 1.158 0.595
C 0.596 0.600 1.621
F 0.846 -0.750 1.818
C -0.760 0.735 0.940
F -1.241 2.005 1.217
H -0.662 -3.026 -1.288
H -0.560 -2.279 0.334
H 0.767 -2.037 -0.846
H -0.960 1.475 -1.060
H 1.334 1.123 -1.486
H 1.547 2.251 0.671
H 2.568 0.795 0.752
H 0.621 1.100 2.585
H -1.492 0.009 1.284

Rotational constants (GHz): 1.519, 0.765, 0.705